Bonds broken and formed, computed (isolated molecules, 298.15 K, bond dissociation enthalpies in kcal/mol, machine-learned potential, ±0.5 kcal/mol):

C1CNC2CC2SC1 + ClCl (chlorine) -> ClC1CNC2CC2SC1 + Cl (hydrogen chloride): ΔH -31.9 kcal/mol
  broken: C-H in C1CNC2CC2SC1 96.7, Cl-Cl in ClCl (chlorine) 57.8
  formed: C-Cl in ClC1CNC2CC2SC1 83.4, H-Cl in Cl (hydrogen chloride) 103.0

O=COCCO + C (methane) -> CO (methanol) + CCOC=O: ΔH 5.4 kcal/mol
  broken: O-C in O=COCCO 95.4, C-H in C (methane) 104.7
  formed: O-C in CO (methanol) 91.8, C-H in CCOC=O 102.9

C#CCn1cncn1 + CCl (chloromethane) -> CCn1cncn1 + C#CCl (chloroacetylene): ΔH 4.8 kcal/mol
  broken: C-C in C#CCn1cncn1 116.4, C-Cl in CCl (chloromethane) 83.6
  formed: C-C in CCn1cncn1 85.6, C-Cl in C#CCl (chloroacetylene) 109.6

CCNC(=O)NCC + Br (hydrogen bromide) -> CCNC(=O)NCBr + C (methane): ΔH -0.3 kcal/mol
  broken: C-C in CCNC(=O)NCC 83.1, Br-H in Br (hydrogen bromide) 87.2
  formed: C-Br in CCNC(=O)NCBr 65.9, C-H in C (methane) 104.7

CC(=O)NCC(C)CF + ClCl (chlorine) -> CC(=O)NCC(C)(Cl)CF + Cl (hydrogen chloride): ΔH -31.9 kcal/mol
  broken: C-H in CC(=O)NCC(C)CF 97.8, Cl-Cl in ClCl (chlorine) 57.8
  formed: C-Cl in CC(=O)NCC(C)(Cl)CF 84.5, H-Cl in Cl (hydrogen chloride) 103.0

C=CSC(C=C)N(C)C + Br (hydrogen bromide) -> C=CBr + C=CSCN(C)C: ΔH 6.8 kcal/mol
  broken: C-C in C=CSC(C=C)N(C)C 89.4, Br-H in Br (hydrogen bromide) 87.2
  formed: C-Br in C=CBr 79.8, C-H in C=CSCN(C)C 90.0

ClCc1cncs1 + O (water) -> OCc1cncs1 + Cl (hydrogen chloride): ΔH 4.8 kcal/mol
  broken: C-Cl in ClCc1cncs1 68.9, O-H in O (water) 118.6
  formed: C-O in OCc1cncs1 79.7, Cl-H in Cl (hydrogen chloride) 103.0

CC(C)(CF)C1CC1 + F (hydrogen fluoride) -> CC(C)(F)CF + C1CC1 (cyclopropane): ΔH 7.9 kcal/mol
  broken: C-C in CC(C)(CF)C1CC1 95.4, F-H in F (hydrogen fluoride) 136.3
  formed: C-F in CC(C)(F)CF 115.1, C-H in C1CC1 (cyclopropane) 108.7

C=COCCC + O (water) -> C=COCO + CC (ethane): ΔH 8.1 kcal/mol
  broken: C-C in C=COCCC 88.5, O-H in O (water) 118.6
  formed: C-O in C=COCO 98.0, C-H in CC (ethane) 101.0